Computed positions (Å) and forces (meV/Å, ±9), one bond to hydrogen stretched or pressed. Atoms in the order of the SMILES, hydrogens last

| molecule | bond | relaxed length (Å) | length (Å) | force on H, away from its neighbour (meV/Å) | energy above the relaxed shape (meV) |
| --- | --- | --- | --- | --- | --- |
| CC(C)(C)c1cc(C2CCC2)[nH]n1 | C10–H28 | 1.086 | 1.304 | -3945 | 526 |

CC(C)(C)c1cc(C2CCC2)[nH]n1

31
positions, forces
C -2.206 -0.628 -1.898 24 2 15
C -1.525 0.737 -1.867 -8 -23 6
C -0.895 1.024 -3.232 13 28 4
C -2.562 1.817 -1.549 24 0 2
C -0.449 0.757 -0.810 -2 -5 5
C -0.049 -0.269 0.076 -2 1 -5
C 0.973 0.273 0.831 -10 -3 4
C 1.801 -0.288 1.925 63 -49 75
C 1.101 -0.946 3.142 -69 -109 62
C 2.233 -1.995 3.172 -943 -3220 599
C 2.534 -1.636 1.702 -52 -160 -31
N 1.122 1.537 0.376 -3 15 -14
N 0.275 1.859 -0.618 13 2 17
H -2.980 -0.637 -2.664 -13 2 -16
H -1.493 -1.420 -2.129 -5 6 -2
H -2.676 -0.857 -0.941 -1 0 3
H -0.160 0.260 -3.487 -5 4 1
H -1.664 1.037 -4.006 -3 -6 -1
H -0.393 1.990 -3.220 -6 -17 -7
H -2.090 2.797 -1.510 -2 4 -2
H -3.033 1.627 -0.584 -3 -1 6
H -3.339 1.831 -2.315 -9 -4 -9
H -0.448 -1.264 0.157 -8 -10 -4
H 2.513 0.463 2.273 -6 7 -5
H 0.156 -1.392 2.834 -5 15 -11
H 0.936 -0.329 4.023 9 -27 2
H 3.044 -1.683 3.829 -37 -195 62
H 1.913 -3.229 3.444 1018 3733 -770
H 1.961 -2.262 1.017 16 27 4
H 3.569 -1.599 1.373 17 -16 13
H 1.778 2.224 0.700 -1 -4 -1